**Computed bonds broken and formed (isolated molecules, 298.15 K, bond dissociation enthalpies in kcal/mol, ±0.5 kcal/mol)**

C=CC(F)NC=CCF + hydrogen chloride, Cl -> C=CC(Cl)NC=CCF + hydrogen fluoride, F: ΔH -1.4 kcal/mol
  broken: C-F in C=CC(F)NC=CCF 96.7, Cl-H in hydrogen chloride, Cl 103.0
  formed: C-Cl in C=CC(Cl)NC=CCF 64.8, F-H in hydrogen fluoride, F 136.3